Calculated bond strengths (gas phase, 298.15 K, some bonds left out, ±2 kJ/mol)

CC(C)CNc1cccc([N+](=O)[O-])c1:

bond	radicals formed	bond dissociation enthalpy (kJ/mol)
C-C	[CH3] (methyl radical) + C[CH]CNc1cccc([N+](=O)[O-])c1	372.3
C-C	C[CH]C (isopropyl radical) + [CH2]Nc1cccc([N+](=O)[O-])c1	335.9
C-N	[CH2]C(C)C + [NH]c1cccc([N+](=O)[O-])c1	319.5
C-N	CC(C)C[NH] + O=[N+]([O-])c1c[c]ccc1	427.9
C-H	[CH2]C(C)CNc1cccc([N+](=O)[O-])c1 + [H] (hydrogen atom)	424.8
C-H	C[C](C)CNc1cccc([N+](=O)[O-])c1 + [H] (hydrogen atom)	408.2
C-H	CC(C)[CH]Nc1cccc([N+](=O)[O-])c1 + [H] (hydrogen atom)	384.8
N-H	CC(C)C[N]c1cccc([N+](=O)[O-])c1 + [H] (hydrogen atom)	375.7
C-H	CC(C)CNc1[c]ccc([N+](=O)[O-])c1 + [H] (hydrogen atom)	473.5
C-H	CC(C)CNc1c[c]cc([N+](=O)[O-])c1 + [H] (hydrogen atom)	473.1
C-H	CC(C)CNc1cc[c]c([N+](=O)[O-])c1 + [H] (hydrogen atom)	487.5
C-H	CC(C)CNc1[c]c([N+](=O)[O-])ccc1 + [H] (hydrogen atom)	481.5
C-N	CC(C)CNc1c[c]ccc1 + O=[N+][O-]	311.6

CC(C)c1cccc(NCC#N)c1:

bond	radicals formed	bond dissociation enthalpy (kJ/mol)
C-C	[CH3] (methyl radical) + C[CH]c1cccc(NCC#N)c1	323.4
C-C	C[CH]C (isopropyl radical) + N#CCNc1c[c]ccc1	423.4
C-N	CC(C)c1c[c]ccc1 + N#CC[NH]	424.7
C-N	CC(C)c1cccc([NH])c1 + [CH2]C#N	265.5
C-C	[CH2]Nc1cccc(C(C)C)c1 + [C]#N	456.3
C-H	[CH2]C(C)c1cccc(NCC#N)c1 + [H] (hydrogen atom)	424.5
C-H	C[C](C)c1cccc(NCC#N)c1 + [H] (hydrogen atom)	362.9
C-H	CC(C)c1[c]ccc(NCC#N)c1 + [H] (hydrogen atom)	474.2
C-H	CC(C)c1c[c]cc(NCC#N)c1 + [H] (hydrogen atom)	470.8
C-H	CC(C)c1cc[c]c(NCC#N)c1 + [H] (hydrogen atom)	472.5
N-H	CC(C)c1cccc([N]CC#N)c1 + [H] (hydrogen atom)	370.8
C-H	CC(C)c1cccc(N[CH]C#N)c1 + [H] (hydrogen atom)	341.5
C-H	CC(C)c1[c]c(NCC#N)ccc1 + [H] (hydrogen atom)	467.1

CC(C)c1cccc(NCC(=O)O)c1:

bond	radicals formed	bond dissociation enthalpy (kJ/mol)
C-C	[CH3] (methyl radical) + C[CH]c1cccc(NCC(=O)O)c1	328.5
C-C	C[CH]C (isopropyl radical) + O=C(O)CNc1c[c]ccc1	420.7
C-N	CC(C)c1c[c]ccc1 + [NH]CC(=O)O	421.1
C-N	CC(C)c1cccc([NH])c1 + [CH2]C(=O)O	288.7
C-C	[CH2]Nc1cccc(C(C)C)c1 + O=[C]O	350.5
C-O	CC(C)c1cccc(NC[C]=O)c1 + [OH] (hydroxyl radical)	458.4
C-H	[CH2]C(C)c1cccc(NCC(=O)O)c1 + [H] (hydrogen atom)	424.3
C-H	C[C](C)c1cccc(NCC(=O)O)c1 + [H] (hydrogen atom)	363.7
C-H	CC(C)c1[c]ccc(NCC(=O)O)c1 + [H] (hydrogen atom)	473.0
C-H	CC(C)c1c[c]cc(NCC(=O)O)c1 + [H] (hydrogen atom)	469.4
C-H	CC(C)c1cc[c]c(NCC(=O)O)c1 + [H] (hydrogen atom)	472.9
N-H	CC(C)c1cccc([N]CC(=O)O)c1 + [H] (hydrogen atom)	381.7
C-H	CC(C)c1cccc(N[CH]C(=O)O)c1 + [H] (hydrogen atom)	326.7
C-H	CC(C)c1[c]c(NCC(=O)O)ccc1 + [H] (hydrogen atom)	468.7

CC(C)c1cccc(NCC(C)(C)C)c1:

bond	radicals formed	bond dissociation enthalpy (kJ/mol)
C-C	[CH3] (methyl radical) + C[CH]c1cccc(NCC(C)(C)C)c1	322.7
C-C	C[CH]C (isopropyl radical) + CC(C)(C)CNc1c[c]ccc1	420.0
C-N	CC(C)c1c[c]ccc1 + CC(C)(C)C[NH]	415.0
C-N	CC(C)c1cccc([NH])c1 + [CH2]C(C)(C)C	306.5
C-C	[CH2]Nc1cccc(C(C)C)c1 + C[C](C)C (tert-butyl radical)	326.1
C-C	C[C](C)CNc1cccc(C(C)C)c1 + [CH3] (methyl radical)	366.3
C-H	[CH2]C(C)c1cccc(NCC(C)(C)C)c1 + [H] (hydrogen atom)	425.2
C-H	C[C](C)c1cccc(NCC(C)(C)C)c1 + [H] (hydrogen atom)	366.1
C-H	CC(C)c1[c]ccc(NCC(C)(C)C)c1 + [H] (hydrogen atom)	473.1
C-H	CC(C)c1c[c]cc(NCC(C)(C)C)c1 + [H] (hydrogen atom)	469.0
C-H	CC(C)c1cc[c]c(NCC(C)(C)C)c1 + [H] (hydrogen atom)	471.6
N-H	CC(C)c1cccc([N]CC(C)(C)C)c1 + [H] (hydrogen atom)	362.7
C-H	CC(C)c1cccc(N[CH]C(C)(C)C)c1 + [H] (hydrogen atom)	381.5
C-H	[CH2]C(C)(C)CNc1cccc(C(C)C)c1 + [H] (hydrogen atom)	424.3
C-H	CC(C)c1[c]c(NCC(C)(C)C)ccc1 + [H] (hydrogen atom)	465.8